**Bonds broken and formed (calculated, gas phase, 298.15 K, bond dissociation enthalpies in kcal/mol, machine-learned potential, ±0.5 kcal/mol)**

Nc1ncccn1 + F -> Nc1ncc(F)cn1 + [H][H]
Broken: C-H in Nc1ncccn1 115.8, F-H in F 136.3
Formed: C-F in Nc1ncc(F)cn1 125.0, H-H in [H][H] 104.1
ΔH = 252.1 - 229.1 = 23.0 kcal/mol